**Bonds broken and formed, calculated (isolated molecules, 298.15 K, bond dissociation enthalpies in kJ/mol, from a machine-learned potential, ±2 kJ/mol)**

C=CC(C#N)S(C)=O + chloromethane (CCl) → CC(C#N)S(C)=O + vinyl chloride (C=CCl)
Broken: C-C in C=CC(C#N)S(C)=O 396.6, C-Cl in chloromethane (CCl) 349.7
Formed: C-C in CC(C#N)S(C)=O 354.3, C-Cl in vinyl chloride (C=CCl) 396.0
ΔH = 746.3 - 750.3 = -4.0 kJ/mol

C=CC(CC)S(C)=O + water (O) → C=CC(O)S(C)=O + ethane (CC)
Broken: C-C in C=CC(CC)S(C)=O 314.6, O-H in water (O) 496.4
Formed: C-O in C=CC(O)S(C)=O 351.8, C-H in ethane (CC) 422.8
ΔH = 811.0 - 774.6 = 36.4 kJ/mol

C=CC(CCO)S(C)=O + chlorine (ClCl) → hydrogen chloride (Cl) + C=CC(C(Cl)CO)S(C)=O
Broken: H-C in C=CC(CCO)S(C)=O 400.3, Cl-Cl in chlorine (ClCl) 242.0
Formed: H-Cl in hydrogen chloride (Cl) 431.1, C-Cl in C=CC(C(Cl)CO)S(C)=O 334.2
ΔH = 642.3 - 765.3 = -123.0 kJ/mol